# Oxidation of dimethyl sulfide by the hydroperoxide with CSC by substituent (computed, gas phase, 298.15 K, ±3 kJ/mol)

substituent      molecule                    product                              reaction enthalpy (kJ/mol)
phenoxy          OOCCOc1ccccc1               OCCOc1ccccc1 + CS(C)=O               -195
benzyl           OOCCCc1ccccc1               OCCCc1ccccc1 + CS(C)=O               -185
nitro            O=[N+]([O-])CCOO            O=[N+]([O-])CCO + CS(C)=O            -194
formyl           O=CCCOO                     O=CCCO + CS(C)=O                     -196
acetyl           CC(=O)CCOO                  CC(=O)CCO + CS(C)=O                  -194
4-nitrophenyl    O=[N+]([O-])c1ccc(CCOO)cc1  O=[N+]([O-])c1ccc(CCO)cc1 + CS(C)=O  -188
carboxymethyl    O=C(O)CCCOO                 O=C(O)CCCO + CS(C)=O                 -189
2-hydroxyethyl   OCCCCOO                     OCCCCO + CS(C)=O                     -187
mercapto         OOCCS                       OCCS + CS(C)=O                       -193
cyclobutyl       OOCCC1CCC1                  OCCC1CCC1 + CS(C)=O                  -188
trifluoromethyl  OOCCC(F)(F)F                OCCC(F)(F)F + CS(C)=O                -191
amino            NCCOO                       NCCO + CS(C)=O                       -190
2-oxopropyl      CC(=O)CCCOO                 CC(=O)CCCO + CS(C)=O                 -176
methoxymethyl    COCCCOO                     COCCCO + CS(C)=O                     -185
4-chlorophenyl   OOCCc1ccc(Cl)cc1            OCCc1ccc(Cl)cc1 + CS(C)=O            -190
fluoromethyl     OOCCCF                      OCCCF + CS(C)=O                      -187
fluoro           OOCCF                       OCCF + CS(C)=O                       -195
tert-butyl       CC(C)(C)CCOO                CC(C)(C)CCO + CS(C)=O                -187
methoxycarbonyl  COC(=O)CCOO                 COC(=O)CCO + CS(C)=O                 -196
4-methoxyphenyl  COc1ccc(CCOO)cc1            COc1ccc(CCO)cc1 + CS(C)=O            -193